# Dissociation curves (computed, isolated molecules, molecules kept rigid in the shapes that they have in contact, zero with the same shapes far apart, ±0.1 kcal/mol)

## COC(=S)CF and C#N, O···C

{"distance_angstrom": 2.56, "energy_kcal_per_mol": -3.0}
{"distance_angstrom": 2.76, "energy_kcal_per_mol": -5.0}
{"distance_angstrom": 2.96, "energy_kcal_per_mol": -5.5}
{"distance_angstrom": 3.16, "energy_kcal_per_mol": -5.2}
{"distance_angstrom": 3.36, "energy_kcal_per_mol": -4.6}
{"distance_angstrom": 3.66, "energy_kcal_per_mol": -3.7}
{"distance_angstrom": 3.96, "energy_kcal_per_mol": -2.9}
{"distance_angstrom": 4.46, "energy_kcal_per_mol": -1.9}
{"distance_angstrom": 4.96, "energy_kcal_per_mol": -1.3}
{"distance_angstrom": 5.96, "energy_kcal_per_mol": -0.7}
{"distance_angstrom": 6.96, "energy_kcal_per_mol": -0.4}
{"distance_angstrom": 8.96, "energy_kcal_per_mol": -0.2}

## CC(=O)[C@@H](O)S and CNC, S···N

{"distance_angstrom": 3.02, "energy_kcal_per_mol": -4.1}
{"distance_angstrom": 3.22, "energy_kcal_per_mol": -7.1}
{"distance_angstrom": 3.42, "energy_kcal_per_mol": -7.8}
{"distance_angstrom": 3.62, "energy_kcal_per_mol": -7.3}
{"distance_angstrom": 3.82, "energy_kcal_per_mol": -6.5}
{"distance_angstrom": 4.12, "energy_kcal_per_mol": -5.0}
{"distance_angstrom": 4.42, "energy_kcal_per_mol": -3.7}
{"distance_angstrom": 4.92, "energy_kcal_per_mol": -2.2}
{"distance_angstrom": 5.42, "energy_kcal_per_mol": -1.3}
{"distance_angstrom": 6.42, "energy_kcal_per_mol": -0.5}
{"distance_angstrom": 7.42, "energy_kcal_per_mol": -0.2}
{"distance_angstrom": 9.42, "energy_kcal_per_mol": 0.0}

## S[C@@H]1C=C1Br and c1ccccc1, S···C

{"distance_angstrom": 3.12, "energy_kcal_per_mol": -2.7}
{"distance_angstrom": 3.32, "energy_kcal_per_mol": -4.4}
{"distance_angstrom": 3.52, "energy_kcal_per_mol": -4.8}
{"distance_angstrom": 3.72, "energy_kcal_per_mol": -4.6}
{"distance_angstrom": 3.92, "energy_kcal_per_mol": -4.1}
{"distance_angstrom": 4.22, "energy_kcal_per_mol": -3.3}
{"distance_angstrom": 4.52, "energy_kcal_per_mol": -2.6}
{"distance_angstrom": 5.02, "energy_kcal_per_mol": -1.7}
{"distance_angstrom": 5.52, "energy_kcal_per_mol": -1.1}
{"distance_angstrom": 6.52, "energy_kcal_per_mol": -0.5}
{"distance_angstrom": 7.52, "energy_kcal_per_mol": -0.3}
{"distance_angstrom": 9.52, "energy_kcal_per_mol": -0.1}